Computed effects of one substituent (gas phase, 298.15 K, ±0.5 kcal/mol)

**Bond dissociation enthalpy**

substituent,molecule,product,bond dissociation enthalpy (kcal/mol)
dimethylamino,CN(C)c1cccnc1C#N,CN(C)c1[c]ccnc1C#N + [H],112.2
vinyl,C=Cc1cccnc1C#N,C=Cc1[c]ccnc1C#N + [H],112.2
aminomethyl,N#Cc1ncccc1CN,N#Cc1ncc[c]c1CN + [H],112.8
H,2-cyanopyridine (N#Cc1ccccn1),N#Cc1c[c]ccn1 + [H],112.9
4-chlorophenyl,N#Cc1ncccc1-c1ccc(Cl)cc1,N#Cc1ncc[c]c1-c1ccc(Cl)cc1 + [H],113.1
acetamido,CC(=O)Nc1cccnc1C#N,CC(=O)Nc1[c]ccnc1C#N + [H],113.3
methylthio,CSc1cccnc1C#N,CSc1[c]ccnc1C#N + [H],113.6
ethynyl,C#Cc1cccnc1C#N,C#Cc1[c]ccnc1C#N + [H],114.2
hydroxymethyl,N#Cc1ncccc1CO,N#Cc1ncc[c]c1CO + [H],114.4
trifluoromethyl,N#Cc1ncccc1C(F)(F)F,N#Cc1ncc[c]c1C(F)(F)F + [H],114.5
cyano,N#Cc1cccnc1C#N,N#Cc1[c]ccnc1C#N + [H],114.8
carbamoyl,N#Cc1ncccc1C(N)=O,N#Cc1ncc[c]c1C(N)=O + [H],115.5

substituent,molecule,product,bond dissociation enthalpy (kcal/mol)
2-thienyl,BrCC(Br)c1cccs1,[CH2]Br + Br[CH]c1cccs1,75.4
4-aminophenyl,Nc1ccc(C(Br)CBr)cc1,Nc1ccc([CH]Br)cc1 + [CH2]Br,77.5
carbamoyl,NC(=O)C(Br)CBr,NC(=O)[CH]Br + [CH2]Br,82.6
silyl,[SiH3]C(Br)CBr,[SiH3][CH]Br + [CH2]Br,84.3
cyclopropyl,BrCC(Br)C1CC1,[CH2]Br + Br[CH]C1CC1,86.9
cyclobutyl,BrCC(Br)C1CCC1,[CH2]Br + Br[CH]C1CCC1,88.0
H,BrCCBr,[CH2]Br + [CH2]Br,89.6
trifluoromethoxy,FC(F)(F)OC(Br)CBr,FC(F)(F)O[CH]Br + [CH2]Br,90.3

**Deprotonation enthalpy**

substituent,molecule,product,deprotonation enthalpy (kcal/mol)
methylsulfonyl,CC(=O)CC(C)S(C)(=O)=O,CC(=O)[CH-]C(C)S(C)(=O)=O,345.3
acetamido,CC(=O)CC(C)NC(C)=O,CC(=O)[CH-]C(C)NC(C)=O,351.4
acetyl,CC(=O)CC(C)C(C)=O,CC(=O)[CH-]C(C)C(C)=O,355.9
trifluoromethyl,CC(=O)CC(C)C(F)(F)F,CC(=O)[CH-]C(C)C(F)(F)F,356.8
mercapto,CC(=O)CC(C)S,CC(=O)[CH-]C(C)S,356.9
hydroxy,CC(=O)CC(C)O,CC(=O)[CH-]C(C)O,357.8
acetoxy,CC(=O)CC(C)OC(C)=O,CC(=O)[CH-]C(C)OC(C)=O,358.9
benzyl,CC(=O)CC(C)Cc1ccccc1,CC(=O)[CH-]C(C)Cc1ccccc1,361.3
aminomethyl,CC(=O)CC(C)CN,CC(=O)[CH-]C(C)CN,361.4
dimethylamino,CC(=O)CC(C)N(C)C,CC(=O)[CH-]C(C)N(C)C,361.4
ethyl,CCC(C)CC(C)=O,CCC(C)[CH-]C(C)=O,364.6
isopropyl,CC(=O)CC(C)C(C)C,CC(=O)[CH-]C(C)C(C)C,364.8